**Bonds broken and formed, calculated (isolated molecules, 298.15 K, bond dissociation enthalpies in kcal/mol, from a machine-learned potential, ±0.6 kcal/mol)**

CC(=O)NCOCNC(C)=O + hydrogen peroxide (OO) -> CC(=O)NCOCO + CC(=O)NO; broken C-N in CC(=O)NCOCNC(C)=O 100.3, O-O in hydrogen peroxide (OO) 50.1; formed C-O in CC(=O)NCOCO 102.5, N-O in CC(=O)NO 70.3; ΔH 150.4 - 172.8 = -22.4 kcal/mol